# Computed enthalpies of homolysis (isolated molecules, 298.15 K, ±0.4 kcal/mol)

## FCOCBr

bond: radicals formed, enthalpy of homolysis (kcal/mol)
C-F: [F] (fluorine atom) + [CH2]OCBr, 116.2
C-H: F[CH]OCBr + [H] (hydrogen atom), 100.9
C-H: FCO[CH]Br + [H] (hydrogen atom), 98.9
C-O: [CH2]F + [O]CBr, 92.9
C-O: [O]CF + [CH2]Br, 83.9
C-Br: [CH2]OCF + [Br] (bromine atom), 69.4

## FCOCCc1ccccc1

C-F: [F] (fluorine atom) + [CH2]OCCc1ccccc1, 115.9
C-H: FCOCCc1cc[c]cc1 + [H] (hydrogen atom), 113.0
C-H: FCOCCc1c[c]ccc1 + [H] (hydrogen atom), 112.6
C-H: FCOCCc1[c]cccc1 + [H] (hydrogen atom), 112.4
C-C: [CH2]COCF + [c]1ccccc1 (phenyl radical), 103.6
C-H: F[CH]OCCc1ccccc1 + [H] (hydrogen atom), 99.2
C-H: FCO[CH]Cc1ccccc1 + [H] (hydrogen atom), 97.1
C-O: [CH2]F + [O]CCc1ccccc1, 94.1
C-H: FCOC[CH]c1ccccc1 + [H] (hydrogen atom), 89.3
C-O: [O]CF + [CH2]Cc1ccccc1, 85.0
C-C: [CH2]OCF + [CH2]c1ccccc1 (benzyl radical), 76.7

## FCOCS

C-F: [F] (fluorine atom) + [CH2]OCS, 116.3
C-H: F[CH]OCS + [H] (hydrogen atom), 100.1
C-H: FCO[CH]S + [H] (hydrogen atom), 95.6
C-O: [CH2]F + [O]CS, 93.7
S-H: FCOC[S] + [H] (hydrogen atom), 87.2
C-O: [O]CF + [CH2]S, 78.2
C-S: [CH2]OCF + [SH] (sulfanyl radical), 73.8